Enthalpies of isomers of C16H21ClN2 (computed, isolated molecules, 298.15 K, ±0.3 kcal/mol)

isomer                                                 relative enthalpy (kcal/mol)
Cl[C@@H]1CN[C@]23CCC[C@@H](Nc4ccccc4)[C@H]2C[C@H]13    0.0
Cl[C@@H]1CN[C@@]23CCC[C@H](Nc4ccccc4)[C@H]2C[C@@H]13   6.8
Cl[C@@H]1CN[C@]23CCC[C@@H](Nc4ccccc4)[C@@H]2C[C@@H]13  60.3